Conformers of CO[C@H]1CC[C@H](C(=O)O)C1 (calculated, isolated molecules, atoms numbered as in the SMILES, hydrogens last, ±0.1 kcal/mol):

conformer	shape	ΔE (kcal/mol)
1	C1-O2-C3-C4 77°; C5-C6-C7-O8 -17°; C6-C7-O9-H20 177°	0.00
2	C1-O2-C3-C4 75°; C5-C6-C7-O8 125°; C6-C7-O9-H20 180°	0.61
3	C1-O2-C3-C4 170°; C5-C6-C7-O8 125°; C6-C7-O9-H20 180°	0.62
4	C1-O2-C3-C4 175°; C5-C6-C7-O8 -103°; C6-C7-O9-H20 -177°	0.70
5	C1-O2-C3-C4 174°; C5-C6-C7-O8 -21°; C6-C7-O9-H20 177°	1.07